Relaxed molecules: computed positions (Å); atoms in the order of the SMILES, hydrogens last

Positions:
C1 0.601 -0.523 2.616
C2 0.585 -0.643 1.118
O3 0.982 -1.632 0.542
C4 0.031 0.537 0.346
C5 0.184 0.351 -1.145
C6 -0.708 -0.685 -1.828
O7 -1.355 0.375 -2.610
C8 -0.590 1.336 -2.010
O9 -0.629 2.512 -2.176
H10 0.973 -1.442 3.057
H11 1.236 0.313 2.912
H12 -0.402 -0.310 2.986
H13 0.530 1.451 0.675
H14 -1.022 0.655 0.618
H15 1.230 0.278 -1.430
H16 -0.211 -1.395 -2.480
H17 -1.433 -1.178 -1.188

Bonds of each atom but hydrogen, with their lengths:
C1: C2 1.503, H10 1.085, H11 1.091, H12 1.090
C2: C1 1.503, O3 1.211, C4 1.515
O3: C2 1.211
C4: C2 1.515, C5 1.510, H13 1.092, H14 1.094
C5: C4 1.510, C6 1.528, C8 1.522, H15 1.087
C6: C5 1.528, O7 1.468, H16 1.085, H17 1.085
O7: C6 1.468, C8 1.367
C8: C5 1.522, O7 1.367, O9 1.188
O9: C8 1.188

Double bonds: C2=O3, C8=O9

SMILES: CC(=O)C[C@H]1COC1=O

Positions:
C1 0.527 -2.474 2.158
C2 0.001 -2.370 0.750
O3 -0.262 -3.344 0.075
N4 -0.189 -1.087 0.296
C5 -0.705 -0.804 -0.964
C6 -0.913 0.439 -1.410
C7 -0.641 1.647 -0.594
C8 0.781 1.963 -0.153
C9 0.096 2.819 -1.165
Br10 0.686 2.788 -2.978
H11 0.986 -1.553 2.510
H12 -0.299 -2.730 2.818
H13 1.252 -3.283 2.198
H14 0.058 -0.319 0.894
H15 -0.919 -1.684 -1.551
H16 -1.319 0.569 -2.403
H17 -1.422 1.928 0.104
H18 1.548 1.300 -0.524
H19 0.954 2.388 0.825
H20 -0.219 3.811 -0.885

Bonds of each atom but hydrogen, with their lengths:
C1: C2 1.507, H11 1.088, H12 1.088, H13 1.087
C2: C1 1.507, O3 1.214, N4 1.374
O3: C2 1.214
N4: C2 1.374, C5 1.391, H14 1.004
C5: N4 1.391, C6 1.337, H15 1.079
C6: C5 1.337, C7 1.483, H16 1.081
C7: C6 1.483, C8 1.522, C9 1.498, H17 1.084
C8: C7 1.522, C9 1.492, H18 1.080, H19 1.080
C9: C7 1.498, C8 1.492, Br10 1.907, H20 1.078
Br10: C9 1.907

Double bonds: C2=O3, C5=C6

SMILES: CC(=O)N/C=C\[C@H]1C[C@H]1Br

Positions:
S1 -2.656 3.231 2.328
C2 -1.712 2.080 1.382
C3 -0.821 1.176 1.962
C4 -0.110 0.291 1.165
C5 -0.264 0.276 -0.223
C6 0.500 -0.682 -1.080
C7 0.429 -2.205 -0.792
C8 1.909 -2.310 -1.219
C9 2.040 -0.798 -0.941
C10 -1.160 1.183 -0.786
C11 -1.877 2.078 -0.001
H12 -2.108 2.941 3.511
H13 -0.686 1.162 3.035
H14 0.576 -0.400 1.638
H15 0.252 -0.507 -2.128
H16 0.315 -2.385 0.276
H17 -0.315 -2.786 -1.333
H18 2.551 -2.989 -0.665
H19 1.998 -2.523 -2.284
H20 2.349 -0.611 0.087
H21 2.650 -0.195 -1.611
H22 -1.298 1.194 -1.860
H23 -2.562 2.776 -0.464

Bonds of each atom but hydrogen, with their lengths:
S1: C2 1.764, H12 1.336
C2: S1 1.764, C3 1.396, C11 1.393
C3: C2 1.396, C4 1.387, H13 1.082
C4: C3 1.387, C5 1.397, H14 1.082
C5: C4 1.397, C6 1.495, C10 1.394
C6: C5 1.495, C7 1.552, C9 1.551, H15 1.091
C7: C6 1.552, C8 1.544, H16 1.089, H17 1.088
C8: C7 1.544, C9 1.543, H18 1.086, H19 1.090
C9: C6 1.551, C8 1.543, H20 1.090, H21 1.088
C10: C5 1.394, C11 1.390, H22 1.083
C11: C2 1.393, C10 1.390, H23 1.082

Aromatic bonds: C2:C3, C2:C11, C3:C4, C4:C5, C5:C10, C10:C11

SMILES: Sc1ccc(C2CCC2)cc1

Positions:
N1 -0.271 -1.396 1.048
C2 -0.422 -0.601 0.095
C3 0.339 0.648 -0.245
O4 1.335 0.807 0.758
C5 2.121 1.887 0.606
F6 2.792 1.863 -0.548
F7 1.423 3.025 0.625
F8 2.987 1.905 1.597
O9 -1.387 -0.758 -0.871
C10 -2.241 -1.826 -0.800
F11 -1.605 -2.980 -0.879
F12 -2.971 -1.809 0.300
F13 -3.048 -1.718 -1.842
H14 0.496 -1.087 1.637
H15 -0.342 1.499 -0.252
H16 0.793 0.544 -1.229

Bonds of each atom but hydrogen, with their lengths:
N1: C2 1.250, H14 1.015
C2: N1 1.250, C3 1.502, O9 1.374
C3: C2 1.502, O4 1.422, H15 1.090, H16 1.089
O4: C3 1.422, C5 1.344
C5: O4 1.344, F6 1.335, F7 1.335, F8 1.316
F6: C5 1.335
F7: C5 1.335
F8: C5 1.316
O9: C2 1.374, C10 1.369
C10: O9 1.369, F11 1.320, F12 1.320, F13 1.322
F11: C10 1.320
F12: C10 1.320
F13: C10 1.322

Double bond: N1=C2

SMILES: N=C(COC(F)(F)F)OC(F)(F)F

Positions:
C1 -0.046 1.353 3.273
C2 -0.645 2.575 2.623
O3 -1.008 3.528 3.289
C4 -0.788 2.613 1.155
C5 -0.416 1.616 0.331
C6 -0.537 1.701 -1.109
C7 -0.274 0.711 -1.984
C8 0.088 -0.676 -1.665
C9 1.070 -1.319 -2.427
C10 1.448 -2.627 -2.160
C11 0.822 -3.312 -1.127
Cl12 1.280 -4.946 -0.788
C13 -0.177 -2.713 -0.373
C14 -0.539 -1.401 -0.647
H15 0.968 1.183 2.914
H16 -0.032 1.503 4.348
H17 -0.633 0.465 3.037
H18 -1.229 3.523 0.765
H19 0.023 0.719 0.746
H20 -0.824 2.667 -1.507
H21 -0.313 0.952 -3.041
H22 1.554 -0.781 -3.232
H23 2.215 -3.115 -2.742
H24 -0.669 -3.271 0.409
H25 -1.342 -0.944 -0.084

Bonds of each atom but hydrogen, with their lengths:
C1: C2 1.508, H15 1.089, H16 1.086, H17 1.090
C2: C1 1.508, O3 1.218, C4 1.475
O3: C2 1.218
C4: C2 1.475, C5 1.346, H18 1.084
C5: C4 1.346, C6 1.448, H19 1.081
C6: C5 1.448, C7 1.347, H20 1.083
C7: C6 1.347, C8 1.469, H21 1.085
C8: C7 1.469, C9 1.399, C14 1.398
C9: C8 1.399, C10 1.387, H22 1.082
C10: C9 1.387, C11 1.389, H23 1.079
C11: C10 1.389, Cl12 1.731, C13 1.388
Cl12: C11 1.731
C13: C11 1.388, C14 1.388, H24 1.079
C14: C8 1.398, C13 1.388, H25 1.082

Double bonds: C2=O3, C4=C5, C6=C7
Aromatic bonds: C8:C9, C8:C14, C9:C10, C10:C11, C11:C13, C13:C14

SMILES: CC(=O)/C=C/C=C\c1ccc(Cl)cc1

Positions:
F1 -1.476 4.162 1.118
C2 -1.483 2.927 0.597
C3 -1.639 1.847 1.451
C4 -1.649 0.572 0.901
C5 -1.499 0.382 -0.473
C6 -1.492 -1.008 -1.032
O7 -0.318 -1.723 -0.585
C8 0.823 -1.580 -1.257
S9 1.028 -0.786 -2.667
C10 1.950 -2.199 -0.478
C11 2.539 -1.145 0.429
C12 1.969 -0.895 1.749
O13 3.196 -1.622 1.598
C14 -1.342 1.492 -1.299
C15 -1.338 2.778 -0.769
H16 -1.758 2.013 2.510
H17 -1.775 -0.286 1.549
H18 -2.316 -1.598 -0.638
H19 -1.520 -1.006 -2.119
H20 2.708 -2.567 -1.163
H21 1.572 -3.017 0.134
H22 3.050 -0.333 -0.076
H23 1.125 -1.489 2.074
H24 2.070 0.083 2.200
H25 -1.210 1.348 -2.362
H26 -1.218 3.649 -1.394

Bonds of each atom but hydrogen, with their lengths:
F1: C2 1.340
C2: F1 1.340, C3 1.386, C15 1.382
C3: C2 1.386, C4 1.389, H16 1.079
C4: C3 1.389, C5 1.395, H17 1.083
C5: C4 1.395, C6 1.498, C14 1.392
C6: C5 1.498, O7 1.445, H18 1.087, H19 1.087
O7: C6 1.445, C8 1.332
C8: O7 1.332, S9 1.631, C10 1.503
S9: C8 1.631
C10: C8 1.503, C11 1.510, H20 1.086, H21 1.089
C11: C10 1.510, C12 1.459, O13 1.423, H22 1.084
C12: C11 1.459, O13 1.434, H23 1.082, H24 1.082
O13: C11 1.423, C12 1.434
C14: C5 1.392, C15 1.391, H25 1.081
C15: C2 1.382, C14 1.391, H26 1.079

Double bond: C8=S9
Aromatic bonds: C2:C3, C2:C15, C3:C4, C4:C5, C5:C14, C14:C15

SMILES: Fc1ccc(COC(=S)C[C@H]2CO2)cc1